Bond dissociation enthalpies of CC(C)(O)CC=O, computed (gas phase, 298.15 K, machine-learned potential, ±1.8 kJ/mol)

bond: radicals formed | bond dissociation enthalpy (kJ/mol)
O-H: CC(C)([O])CC=O + hydrogen atom, [H] | 455
C-H: [CH2]C(C)(O)CC=O + hydrogen atom, [H] | 430
C-O: C[C](C)CC=O + hydroxyl radical, [OH] | 406
C-H: CC(C)(O)[CH]C=O + hydrogen atom, [H] | 386
C-H: CC(C)(O)C[C]=O + hydrogen atom, [H] | 375
C-C: [CH2]C(C)(C)O + formyl radical, [CH]=O | 359
C-C: methyl radical, [CH3] + C[C](O)CC=O | 357
C-C: C[C](C)O + [CH2]C=O | 336